# Computed bond strengths (isolated molecules, 298.15 K, ±0.019 eV)

## N=CC=CC1CO1

{"bond": "C-H", "radicals_formed": "N=CC=C[C]1CO1 + [H]", "bond_dissociation_enthalpy_ev": 3.820}
{"bond": "N-H", "radicals_formed": "[N]=CC=CC1CO1 + [H]", "bond_dissociation_enthalpy_ev": 3.922}
{"bond": "C-H", "radicals_formed": "N=[C]C=CC1CO1 + [H]", "bond_dissociation_enthalpy_ev": 4.161}
{"bond": "C-C", "radicals_formed": "[CH]=N + [CH]=CC1CO1", "bond_dissociation_enthalpy_ev": 4.502}
{"bond": "C-H", "radicals_formed": "N=CC=CC1[CH]O1 + [H]", "bond_dissociation_enthalpy_ev": 4.505}
{"bond": "C-H", "radicals_formed": "N=C[C]=CC1CO1 + [H]", "bond_dissociation_enthalpy_ev": 4.608}
{"bond": "C-C", "radicals_formed": "[CH]=CC=N + [CH]1CO1", "bond_dissociation_enthalpy_ev": 4.678}
{"bond": "C-H", "radicals_formed": "N=CC=[C]C1CO1 + [H]", "bond_dissociation_enthalpy_ev": 4.753}

## N=CC=CC=O

{"bond": "C-H", "radicals_formed": "N=[C]C=CC=O + [H]", "bond_dissociation_enthalpy_ev": 3.927}
{"bond": "C-H", "radicals_formed": "N=CC=C[C]=O + [H]", "bond_dissociation_enthalpy_ev": 3.945}
{"bond": "N-H", "radicals_formed": "[N]=CC=CC=O + [H]", "bond_dissociation_enthalpy_ev": 3.985}
{"bond": "C-C", "radicals_formed": "[CH]=CC=N + [CH]=O", "bond_dissociation_enthalpy_ev": 4.214}
{"bond": "C-C", "radicals_formed": "[CH]=N + [CH]=CC=O", "bond_dissociation_enthalpy_ev": 4.501}
{"bond": "C-H", "radicals_formed": "N=C[C]=CC=O + [H]", "bond_dissociation_enthalpy_ev": 4.628}
{"bond": "C-H", "radicals_formed": "N=CC=[C]C=O + [H]", "bond_dissociation_enthalpy_ev": 4.913}

## N=CC=CCCl

{"bond": "C-Cl", "radicals_formed": "[CH2]C=CC=N + [Cl]", "bond_dissociation_enthalpy_ev": 2.837}
{"bond": "C-H", "radicals_formed": "N=CC=C[CH]Cl + [H]", "bond_dissociation_enthalpy_ev": 3.501}
{"bond": "N-H", "radicals_formed": "[N]=CC=CCCl + [H]", "bond_dissociation_enthalpy_ev": 3.968}
{"bond": "C-H", "radicals_formed": "N=[C]C=CCCl + [H]", "bond_dissociation_enthalpy_ev": 4.207}
{"bond": "C-C", "radicals_formed": "[CH]=CC=N + [CH2]Cl", "bond_dissociation_enthalpy_ev": 4.329}
{"bond": "C-C", "radicals_formed": "[CH]=N + [CH]=CCCl", "bond_dissociation_enthalpy_ev": 4.507}
{"bond": "C-H", "radicals_formed": "N=C[C]=CCCl + [H]", "bond_dissociation_enthalpy_ev": 4.639}
{"bond": "C-H", "radicals_formed": "N=CC=[C]CCl + [H]", "bond_dissociation_enthalpy_ev": 4.732}

## N=CC=CCN

{"bond": "C-N", "radicals_formed": "[CH2]C=CC=N + [NH2]", "bond_dissociation_enthalpy_ev": 2.921}
{"bond": "C-H", "radicals_formed": "N=CC=C[CH]N + [H]", "bond_dissociation_enthalpy_ev": 3.190}
{"bond": "N-H", "radicals_formed": "[N]=CC=CCN + [H]", "bond_dissociation_enthalpy_ev": 3.943}
{"bond": "C-C", "radicals_formed": "[CH]=CC=N + [CH2]N", "bond_dissociation_enthalpy_ev": 4.105}
{"bond": "C-H", "radicals_formed": "N=[C]C=CCN + [H]", "bond_dissociation_enthalpy_ev": 4.184}
{"bond": "N-H", "radicals_formed": "[NH]CC=CC=N + [H]", "bond_dissociation_enthalpy_ev": 4.360}
{"bond": "C-C", "radicals_formed": "[CH]=N + [CH]=CCN", "bond_dissociation_enthalpy_ev": 4.508}
{"bond": "C-H", "radicals_formed": "N=C[C]=CCN + [H]", "bond_dissociation_enthalpy_ev": 4.590}
{"bond": "C-H", "radicals_formed": "N=CC=[C]CN + [H]", "bond_dissociation_enthalpy_ev": 4.741}

## N=CC=CCc1ccccc1

{"bond": "C-H", "radicals_formed": "N=CC=C[CH]c1ccccc1 + [H]", "bond_dissociation_enthalpy_ev": 3.451}
{"bond": "C-C", "radicals_formed": "[CH2]C=CC=N + [c]1ccccc1", "bond_dissociation_enthalpy_ev": 3.671}
{"bond": "C-C", "radicals_formed": "[CH]=CC=N + [CH2]c1ccccc1", "bond_dissociation_enthalpy_ev": 3.904}
{"bond": "N-H", "radicals_formed": "[N]=CC=CCc1ccccc1 + [H]", "bond_dissociation_enthalpy_ev": 3.943}
{"bond": "C-H", "radicals_formed": "N=[C]C=CCc1ccccc1 + [H]", "bond_dissociation_enthalpy_ev": 4.190}
{"bond": "C-C", "radicals_formed": "[CH]=N + [CH]=CCc1ccccc1", "bond_dissociation_enthalpy_ev": 4.524}
{"bond": "C-H", "radicals_formed": "N=C[C]=CCc1ccccc1 + [H]", "bond_dissociation_enthalpy_ev": 4.630}
{"bond": "C-H", "radicals_formed": "N=CC=[C]Cc1ccccc1 + [H]", "bond_dissociation_enthalpy_ev": 4.738}
{"bond": "C-H", "radicals_formed": "N=CC=CCc1c[c]ccc1 + [H]", "bond_dissociation_enthalpy_ev": 4.881}
{"bond": "C-H", "radicals_formed": "N=CC=CCc1[c]cccc1 + [H]", "bond_dissociation_enthalpy_ev": 4.883}
{"bond": "C-H", "radicals_formed": "N=CC=CCc1cc[c]cc1 + [H]", "bond_dissociation_enthalpy_ev": 4.896}

## N=CC=CN

{"bond": "N-H", "radicals_formed": "[NH]C=CC=N + [H]", "bond_dissociation_enthalpy_ev": 3.971}
{"bond": "N-H", "radicals_formed": "[N]=CC=CN + [H]", "bond_dissociation_enthalpy_ev": 4.013}
{"bond": "C-H", "radicals_formed": "N=[C]C=CN + [H]", "bond_dissociation_enthalpy_ev": 4.206}
{"bond": "C-H", "radicals_formed": "N=CC=[C]N + [H]", "bond_dissociation_enthalpy_ev": 4.747}
{"bond": "C-N", "radicals_formed": "[CH]=CC=N + [NH2]", "bond_dissociation_enthalpy_ev": 4.762}
{"bond": "C-C", "radicals_formed": "[CH]=N + [CH]=CN", "bond_dissociation_enthalpy_ev": 4.843}
{"bond": "C-H", "radicals_formed": "N=C[C]=CN + [H]", "bond_dissociation_enthalpy_ev": 5.012}

## N=CC=COC(F)(F)F

{"bond": "C-O", "radicals_formed": "N=CC=C[O] + F[C](F)F", "bond_dissociation_enthalpy_ev": 3.289}
{"bond": "N-H", "radicals_formed": "[N]=CC=COC(F)(F)F + [H]", "bond_dissociation_enthalpy_ev": 3.984}
{"bond": "C-H", "radicals_formed": "N=[C]C=COC(F)(F)F + [H]", "bond_dissociation_enthalpy_ev": 4.180}
{"bond": "C-C", "radicals_formed": "[CH]=N + [CH]=COC(F)(F)F", "bond_dissociation_enthalpy_ev": 4.609}
{"bond": "C-O", "radicals_formed": "[CH]=CC=N + [O]C(F)(F)F", "bond_dissociation_enthalpy_ev": 4.761}
{"bond": "C-H", "radicals_formed": "N=C[C]=COC(F)(F)F + [H]", "bond_dissociation_enthalpy_ev": 4.802}
{"bond": "C-H", "radicals_formed": "N=CC=[C]OC(F)(F)F + [H]", "bond_dissociation_enthalpy_ev": 4.886}
{"bond": "C-F", "radicals_formed": "N=CC=CO[C](F)F + [F]", "bond_dissociation_enthalpy_ev": 5.542}

## N=CC=C[N+](=O)[O-]

{"bond": "C-N", "radicals_formed": "[CH]=CC=N + O=[N+][O-]", "bond_dissociation_enthalpy_ev": 3.034}
{"bond": "C-H", "radicals_formed": "N=[C]C=C[N+](=O)[O-] + [H]", "bond_dissociation_enthalpy_ev": 3.866}
{"bond": "N-H", "radicals_formed": "[N]=CC=C[N+](=O)[O-] + [H]", "bond_dissociation_enthalpy_ev": 4.001}
{"bond": "C-C", "radicals_formed": "[CH]=N + [CH]=C[N+](=O)[O-]", "bond_dissociation_enthalpy_ev": 4.520}
{"bond": "C-H", "radicals_formed": "N=C[C]=C[N+](=O)[O-] + [H]", "bond_dissociation_enthalpy_ev": 4.719}
{"bond": "C-H", "radicals_formed": "N=CC=[C][N+](=O)[O-] + [H]", "bond_dissociation_enthalpy_ev": 5.072}